**Calculated isomers of C6H11N (gas phase, 298.15 K, from a machine-learned potential, ±1.4 kJ/mol)**

isomer: ΔH relative to the lowest isomer listed (kJ/mol)
- C/C=C/[C@@H]1C[C@@H]1N: 0.0
- NC/C=C/C1CC1: 15.9
- C=C(C)[C@@H]1CCN1: 9.6